Computed conformers (gas phase, atoms numbered as in the SMILES, hydrogens last, machine-learned potential, ±0.1 kcal/mol)

**N=C(Cc1ccccc1)OCc1ccccc1**

| conformer | shape | ΔE (kcal/mol) |
| --- | --- | --- |
| 1 | N1-C2-C3-C4 1°; C2-C3-C4-C5 81°; N1-C2-O10-C11 -4°; C2-O10-C11-C12 -82°; O10-C11-C12-C13 -69° | 0.00 |
| 2 | N1-C2-C3-C4 0°; C2-C3-C4-C5 90°; N1-C2-O10-C11 0°; C2-O10-C11-C12 180°; O10-C11-C12-C13 89° | 0.24 |
| 3 | N1-C2-C3-C4 4°; C2-C3-C4-C5 -93°; N1-C2-O10-C11 -1°; C2-O10-C11-C12 -176°; O10-C11-C12-C13 -122° | 0.32 |
| 4 | N1-C2-C3-C4 2°; C2-C3-C4-C5 -87°; N1-C2-O10-C11 0°; C2-O10-C11-C12 -178°; O10-C11-C12-C13 -140° | 0.33 |

**FC(F)(F)c1ccc(-c2cccc(CCl)c2)cc1**

| conformer | shape | ΔE (kcal/mol) |
| --- | --- | --- |
| 1 | F1-C2-C5-C6 96°; C7-C8-C9-C10 40°; C12-C13-C14-Cl15 97° | 0.00 |
| 2 | F1-C2-C5-C6 -4°; C7-C8-C9-C10 -39°; C12-C13-C14-Cl15 83° | 0.15 |

**F[C@H]1CCC[C@H]2CC[C@]23CCC[C@H]13**

| conformer | shape | ΔE (kcal/mol) |
| --- | --- | --- |
| 1 | differs in other angles | 0.00 |
| 2 | differs in other angles | 2.61 |
| 3 | differs in other angles | 3.80 |
| 4 | differs in other angles | 5.30 |

**F[C@H]1CCC[C@H]2CC[C@@]23CCC[C@H]13**

| conformer | shape | ΔE (kcal/mol) |
| --- | --- | --- |
| 1 | differs in other angles | 0.00 |
| 2 | differs in other angles | 1.79 |

**F[C@H]1CCC[C@H]2CC[C@@]23CCC[C@@H]13**

| conformer | shape | ΔE (kcal/mol) |
| --- | --- | --- |
| 1 | differs in other angles | 0.00 |
| 2 | differs in other angles | 2.83 |